# Computed bond lengths and angles (gas phase, atoms numbered as in the SMILES, hydrogens last)

## methoxymethylcyclopropane (COCC1CC1)

bond,length (Å)
C1-O2,1.407
O2-C3,1.412
C3-C4,1.493
C4-C5,1.499
C5-C6,1.504
C6-C4,1.502

angle,value (degrees)
C1-O2-C3,111.4
O2-C3-C4,109.3
C3-C4-C5,118.6
C3-C4-C6,118.3
C5-C4-C6,60.1
C4-C5-C6,60.0
C5-C6-C4,59.8

## COC[C@@H]1C[C@H]1B(O)O

bond,length (Å)
C1-O2,1.407
O2-C3,1.412
C3-C4,1.493
C4-C5,1.487
C5-C6,1.519
C6-B7,1.549
B7-O8,1.369
B7-O9,1.365
C6-C4,1.520

angle,value (degrees)
C1-O2-C3,111.4
O2-C3-C4,109.3
C3-C4-C5,119.0
C3-C4-C6,118.0
C5-C4-C6,60.7
C4-C5-C6,60.7
C5-C6-B7,119.2
C5-C6-C4,58.6
B7-C6-C4,117.8
C6-B7-O8,124.0
C6-B7-O9,118.5
O8-B7-O9,117.5

## COC[C@@H]1C[C@@H]1C

bond,length (Å)
C1-O2,1.407
O2-C3,1.413
C3-C4,1.494
C4-C5,1.507
C5-C6,1.503
C6-C7,1.505
C6-C4,1.503

angle,value (degrees)
C1-O2-C3,111.2
O2-C3-C4,109.2
C3-C4-C5,119.4
C3-C4-C6,121.2
C5-C4-C6,59.9
C4-C5-C6,59.9
C5-C6-C7,120.6
C5-C6-C4,60.2
C7-C6-C4,121.8

## COC[C@@H]1C[C@H]1C

bond,length (Å)
C1-O2,1.407
O2-C3,1.412
C3-C4,1.492
C4-C5,1.507
C5-C6,1.503
C6-C7,1.503
C6-C4,1.498

angle,value (degrees)
C1-O2-C3,111.3
O2-C3-C4,109.3
C3-C4-C5,118.4
C3-C4-C6,119.6
C5-C4-C6,60.0
C4-C5-C6,59.7
C5-C6-C7,119.6
C5-C6-C4,60.3
C7-C6-C4,119.8

## COC[C@@H]1C[C@@H]1C(C)=O

bond,length (Å)
C1-O2,1.409
O2-C3,1.415
C3-C4,1.495
C4-C5,1.491
C5-C6,1.504
C6-C7,1.488
C7-C8,1.504
C7=O9,1.215
C6-C4,1.523

angle,value (degrees)
C1-O2-C3,111.1
O2-C3-C4,108.3
C3-C4-C5,120.4
C3-C4-C6,119.2
C5-C4-C6,59.8
C4-C5-C6,61.1
C5-C6-C7,119.3
C5-C6-C4,59.0
C7-C6-C4,117.7
C6-C7-C8,115.7
C6-C7-O9,122.2
C8-C7-O9,122.1